# Effects of one substituent (calculated, gas phase, 298.15 K, ±0.02 eV)

## Bond dissociation enthalpy

substituent: molecule | product | bond dissociation enthalpy (eV)
- 2-thienyl: O=C(CO)C(O)c1cccs1 | O=C(CO)[C](O)c1cccs1 + [H] | 3.061
- 4-fluorophenyl: O=C(CO)C(O)c1ccc(F)cc1 | O=C(CO)[C](O)c1ccc(F)cc1 + [H] | 3.228
- carboxy: O=C(O)C(O)C(=O)CO | O=C(O)[C](O)C(=O)CO + [H] | 3.384
- chloromethyl: O=C(CO)C(O)CCl | O=C(CO)[C](O)CCl + [H] | 3.460
- H: O=C(CO)CO | O=C([CH]O)CO + [H] | 3.504

## Proton affinity

substituent: molecule | product | proton affinity (eV)
- chloro: C#Cc1cc(Cl)n[nH]1 | C#Cc1cc(Cl)[nH+][nH]1 | 8.987
- carboxy: C#Cc1cc(C(=O)O)n[nH]1 | C#Cc1cc(C(=O)O)[nH+][nH]1 | 9.051
- 4-fluorophenyl: C#Cc1cc(-c2ccc(F)cc2)n[nH]1 | C#Cc1cc(-c2ccc(F)cc2)[nH+][nH]1 | 9.331
- hydroxymethyl: C#Cc1cc(CO)n[nH]1 | C#Cc1cc(CO)[nH+][nH]1 | 9.486
- cyclopropyl: C#Cc1cc(C2CC2)n[nH]1 | C#Cc1cc(C2CC2)[nH+][nH]1 | 9.496